Computed enthalpies of isomers (gas phase, 298.15 K, ±0.5 kcal/mol):

**C10H15N3**

isomer: enthalpy above the lowest of these (kcal/mol)
c1n[nH]c2c1[C@H]1CCCC[C@@H]1NC2: 2.5
CN(C)C(=N)Cc1ccc(N)cc1: 0.0

**C8H15NO2**

COC(=O)[C@H]1CC[C@@H]1N(C)C: 41.6
CN(C)CC(=O)[C@H](O)C1CC1: 54.8
COC[C@H]1CC[C@H]1NC(C)=O: 36.4
C=C(C)CN(C=O)CCCO: 29.2
CC(=O)N[C@H]1CCCC[C@@H]1O: 0.0
CC(=O)NCC(C)(C)C(C)=O: 2.3
NC[C@H](CCC(=O)O)C1CC1: 26.6
CN(C)[C@H]1CCC(=O)[C@H](O)C1: 28.4
CC(C)(C)N1C[C@H](O)CC1=O: 8.3
NC(=O)C[C@H](CO)C1CCC1: 24.2
O=C(CCO)NCC1CCC1: 29.3
CC(C)[C@H]1CC[C@@H]([N+](=O)[O-])C1: 71.9